# Computed bonds broken and formed (isolated molecules, 298.15 K, bond dissociation enthalpies in kJ/mol, ±2 kJ/mol)

N#CC=CCC(N)=O + ClCl (chlorine) → Cl (hydrogen chloride) + N#CC=CC(Cl)C(N)=O
Broken: H-C in N#CC=CCC(N)=O 339.8, Cl-Cl in ClCl (chlorine) 242.0
Formed: H-Cl in Cl (hydrogen chloride) 431.1, C-Cl in N#CC=CC(Cl)C(N)=O 258.1
ΔH = 581.8 - 689.2 = -107.4 kJ/mol